Tautomeric equilibria, computed (gas phase, 298.15 K, ±0.17 to 0.5 kcal/mol)

tautomer A: tautomer B | ΔH (A to B) (kcal/mol) | ΔG (A to B) (kcal/mol)
OC=C=Cc1ccc(Cl)cc1: O=CC=Cc1ccc(Cl)cc1 | -25.1 | -24.8
C=C=O (ketene): C#CO (hydroxyacetylene) | 33.8 | 33.3
C=CCC=C=O: C=CCC#CO | 29.9 | 28.7
CC#CC=C=O: CC#CC#CO | 27.5 | 27.0
CC(=O)C=C=O: CC(=O)C#CO | 36.7 | 36.1
CC(=O)C=C=O: C=C(O)C=C=O | 14.9 | 15.6
CC(=O)CC=C=O: CC(O)=CC=C=O | 8.3 | 8.4
CC(=O)CC=C=O: CC(O)=CC#CO | 34.2 | 34.2
CC(=O)CC=C=O: CC(=O)CC#CO | 31.5 | 30.4
CC(=O)NC=C=O: CC(=O)NC#CO | 31.2 | 30.5
CC(=O)NC=C=O: C=C(O)NC=C=O | 24.8 | 24.8
CC(=O)NC=C=O: CC(O)=NC=C=O | 10.3 | 10.0
CC(=O)NC=C=O: CC(O)=NC#CO | 38.1 | 37.5
CC(=O)OC=C=O: C=C(O)OC#CO | 61.5 | 60.4
CC(=O)OC=C=O: C=C(O)OC=C=O | 28.4 | 28.2
CC(=O)OC=C=O: CC(=O)OC#CO | 37.3 | 35.7
CC(C)(C)C=C=O: CC(C)(C)C#CO | 30.8 | 29.5
CCC=C=O: CCC#CO | 30.0 | 28.9
COC(=O)C=C=O: COC(=O)C#CO | 38.0 | 37.3
COC=C=O: COC#CO | 30.7 | 30.2